## Enthalpies of homolysis of O=C1CC(S)CN1Cl (computed, isolated molecules, 298.15 K, ±1.9 kJ/mol)

{"bond": "C-S", "radicals_formed": "O=C1C[CH]CN1Cl + [SH]", "enthalpy_of_homolysis_kj_per_mol": 303.7}
{"bond": "Cl-N", "radicals_formed": "O=C1CC(S)C[N]1 + [Cl]", "enthalpy_of_homolysis_kj_per_mol": 267.3}
{"bond": "C-H", "radicals_formed": "O=C1[CH]C(S)CN1Cl + [H]", "enthalpy_of_homolysis_kj_per_mol": 395.2}
{"bond": "C-H", "radicals_formed": "O=C1C[C](S)CN1Cl + [H]", "enthalpy_of_homolysis_kj_per_mol": 390.0}
{"bond": "S-H", "radicals_formed": "O=C1CC([S])CN1Cl + [H]", "enthalpy_of_homolysis_kj_per_mol": 367.5}
{"bond": "C-H", "radicals_formed": "O=C1CC(S)[CH]N1Cl + [H]", "enthalpy_of_homolysis_kj_per_mol": 390.7}